Calculated reaction thermochemistry (gas phase, 298.15 K, from a machine-learned potential, ±4 kJ/mol)

reaction: ΔH (kJ/mol)
CS(=O)(=O)N(C(=O)O)c1ccc(N)cc1 + ClCl -> CS(=O)(=O)N(C(=O)O)c1ccc(N)cc1Cl + Cl: -122